Molecules relaxed and distorted, calculated positions (Å). Atoms in the order of the SMILES, hydrogens last

**C#CCC(=O)OC(=O)C[C@H]1CO1**

Relaxed:
20
positions
C -1.708 1.405 0.910
C -0.825 1.284 1.718
C 0.290 1.085 2.637
C 0.873 -0.316 2.607
O 1.362 -0.855 3.546
O 0.728 -1.020 1.417
C 0.997 -0.385 0.238
O 1.678 0.597 0.167
C 0.403 -1.134 -0.922
C 0.150 -0.231 -2.091
C -0.853 -0.580 -3.092
O -1.123 0.419 -2.102
H -2.467 1.516 0.175
H 1.098 1.773 2.389
H -0.002 1.267 3.669
H 1.117 -1.916 -1.197
H -0.519 -1.620 -0.610
H 0.973 0.411 -2.380
H -1.416 -1.497 -2.977
H -0.753 -0.205 -4.103

0.342 eV higher:
20
positions
C -1.708 1.405 0.910
C -0.825 1.284 1.718
C 0.290 1.085 2.637
C 0.873 -0.316 2.607
O 1.362 -0.855 3.546
O 0.728 -1.020 1.417
C 0.997 -0.385 0.238
O 1.678 0.597 0.167
C 0.403 -1.134 -0.922
C 0.068 -0.294 -2.063
C -0.853 -0.580 -3.092
O -1.123 0.419 -2.102
H -2.467 1.516 0.175
H 1.098 1.773 2.389
H -0.002 1.267 3.669
H 1.117 -1.916 -1.197
H -0.519 -1.620 -0.610
H 0.973 0.411 -2.380
H -1.416 -1.497 -2.977
H -0.753 -0.205 -4.103

**CC(=O)CCC[C@H](Cl)c1ccc(C#N)cc1**

0.819 eV higher:
30
positions
C -1.175 -2.829 2.726
C -1.394 -2.207 1.407
O -2.035 -1.119 1.272
C -0.866 -2.952 0.191
C 0.594 -2.509 -0.091
C 0.834 -1.029 -0.143
C -0.019 -0.318 -1.098
Cl 0.318 -0.910 -2.800
C 0.250 1.192 -1.074
C -0.685 1.932 -0.254
C -0.470 3.279 -0.053
C 0.625 3.921 -0.715
C 0.839 5.304 -0.508
N 0.975 6.498 -0.351
C 1.505 3.217 -1.484
C 1.260 1.864 -1.683
H -1.447 -2.149 3.569
H -0.108 -3.097 2.828
H -1.758 -3.718 2.810
H -0.940 -3.993 0.331
H -1.488 -2.661 -0.658
H 1.240 -2.983 0.724
H 0.901 -3.048 -0.983
H 0.637 -0.545 0.866
H 1.939 -0.851 -0.363
H -1.051 -0.492 -0.957
H -1.480 1.457 0.265
H -1.142 3.861 0.561
H 2.324 3.644 -1.972
H 1.936 1.228 -2.300

Relaxed:
30
positions
C -1.162 -2.820 2.739
C -1.422 -2.201 1.392
O -2.020 -1.149 1.278
C -0.868 -2.921 0.185
C 0.601 -2.538 -0.059
C 0.847 -1.036 -0.129
C -0.022 -0.294 -1.137
Cl 0.304 -0.918 -2.793
C 0.196 1.192 -1.052
C -0.672 1.932 -0.250
C -0.470 3.292 -0.066
C 0.608 3.921 -0.690
C 0.822 5.327 -0.505
N 0.999 6.461 -0.354
C 1.479 3.185 -1.496
C 1.270 1.825 -1.672
H -1.444 -2.132 3.530
H -0.113 -3.098 2.835
H -1.745 -3.738 2.827
H -0.932 -4.000 0.330
H -1.474 -2.655 -0.679
H 1.227 -2.953 0.733
H 0.921 -3.006 -0.990
H 0.651 -0.575 0.842
H 1.895 -0.844 -0.365
H -1.071 -0.504 -0.951
H -1.502 1.436 0.236
H -1.143 3.871 0.551
H 2.308 3.681 -1.978
H 1.933 1.256 -2.308

**C#C[C@H]1CC[C@@H](S(C)(=O)=O)C1**

0.504 eV higher:
23
positions
C 3.520 0.132 1.845
C 2.680 -0.234 1.105
C 1.627 -0.686 0.214
C 0.580 -1.648 0.763
C -0.491 -1.645 -0.227
C -0.580 -0.249 -0.794
S -2.036 0.552 -0.221
C -1.939 2.230 -0.877
O -3.147 -0.140 -0.864
O -1.975 0.666 1.176
C 0.729 0.482 -0.347
H 4.238 0.469 2.507
H 2.107 -1.182 -0.706
H 0.249 -1.237 1.691
H 1.007 -2.640 0.959
H -0.239 -2.333 -1.106
H -1.450 -2.032 0.083
H -0.625 -0.202 -1.885
H -1.051 2.708 -0.469
H -1.894 2.138 -1.934
H -2.841 2.695 -0.497
H 0.470 1.077 0.573
H 1.195 1.067 -1.095

Relaxed:
23
positions
C 3.516 0.118 1.861
C 2.664 -0.248 1.091
C 1.616 -0.680 0.173
C 0.600 -1.656 0.774
C -0.510 -1.673 -0.275
C -0.557 -0.223 -0.818
S -2.041 0.556 -0.215
C -1.951 2.200 -0.856
O -3.162 -0.095 -0.831
O -1.961 0.631 1.217
C 0.721 0.473 -0.314
H 4.266 0.439 2.540
H 2.085 -1.155 -0.693
H 0.227 -1.248 1.713
H 1.024 -2.639 0.962
H -0.249 -2.343 -1.094
H -1.470 -1.999 0.120
H -0.649 -0.205 -1.902
H -1.067 2.696 -0.467
H -1.942 2.158 -1.942
H -2.850 2.702 -0.506
H 0.492 1.108 0.543
H 1.198 1.081 -1.079

**CC(C)OC(=O)C[C@H]1CO1**

5.734 eV higher:
22
positions
C 0.060 -3.194 -0.352
C -0.682 -1.734 -0.500
C -0.978 -1.676 -2.084
O 0.356 -0.576 -0.236
C -0.050 0.501 -0.057
O -1.268 0.702 0.091
C 0.877 1.345 0.345
C 0.575 2.834 0.772
C 0.331 2.997 2.273
O 1.589 3.445 1.359
H -0.786 -4.005 -0.569
H 0.846 -3.270 -0.985
H 0.307 -3.037 0.688
H -1.553 -1.583 0.082
H -1.882 -2.432 -2.277
H -1.525 -0.611 -2.143
H -0.281 -1.661 -2.661
H 1.631 1.588 -0.625
H 1.713 0.955 0.973
H -0.088 3.324 0.206
H 0.646 2.252 2.904
H -0.206 3.770 2.659

Relaxed:
22
positions
C -0.005 -3.088 -0.329
C -0.652 -1.749 -0.596
C -1.083 -1.577 -2.036
O 0.351 -0.756 -0.266
C -0.099 0.472 0.021
O -1.264 0.786 0.032
C 1.044 1.405 0.324
C 0.564 2.734 0.826
C 0.461 3.005 2.255
O 1.553 3.525 1.485
H -0.720 -3.888 -0.514
H 0.853 -3.232 -0.985
H 0.333 -3.154 0.703
H -1.500 -1.589 0.069
H -1.820 -2.338 -2.293
H -1.531 -0.598 -2.190
H -0.226 -1.690 -2.699
H 1.629 1.530 -0.589
H 1.704 0.939 1.056
H -0.081 3.289 0.158
H 0.732 2.229 2.960
H -0.242 3.748 2.608